Bond dissociation enthalpy by substituent, computed (isolated molecules, 298.15 K, machine-learned potential, ±2 kJ/mol)

substituent	molecule	product	bond dissociation enthalpy (kJ/mol)
cyclopropyl	CC(CC(=O)O)OC(=O)CC1CC1	[CH3] + O=C(O)C[CH]OC(=O)CC1CC1	380
H	CC(=O)OC(C)CC(=O)O	CC(=O)O[CH]CC(=O)O + [CH3]	380
dimethylamino	CC(CC(=O)O)OC(=O)CN(C)C	[CH3] + CN(C)CC(=O)O[CH]CC(=O)O	381
bromo	CC(CC(=O)O)OC(=O)CBr	[CH3] + O=C(O)C[CH]OC(=O)CBr	383
mercapto	CC(CC(=O)O)OC(=O)CS	[CH3] + O=C(O)C[CH]OC(=O)CS	383
methylsulfonyl	CC(CC(=O)O)OC(=O)CS(C)(=O)=O	[CH3] + CS(=O)(=O)CC(=O)O[CH]CC(=O)O	385